A relaxed molecule, calculated positions (Å). Atoms in the order of the SMILES, hydrogens last

## COCCC[C@H](Br)NC(C)=O

atom x y z
C1 2.52 -1.28 -0.83
O2 1.46 -0.58 -0.22
C3 1.80 -0.17 1.10
C4 0.61 0.50 1.75
C5 -0.62 -0.42 1.84
C6 -1.74 0.02 0.92
Br7 -3.21 -1.32 1.10
N8 -1.33 0.15 -0.41
C9 -1.94 1.02 -1.27
C10 -1.35 1.08 -2.66
O11 -2.90 1.69 -0.94
H12 3.41 -0.65 -0.90
H13 2.76 -2.19 -0.27
H14 2.19 -1.55 -1.83
H15 2.66 0.51 1.06
H16 2.10 -1.05 1.68
H17 0.92 0.81 2.75
H18 0.37 1.41 1.20
H19 -1.01 -0.46 2.85
H20 -0.34 -1.44 1.57
H21 -2.23 0.93 1.24
H22 -0.49 -0.33 -0.70
H23 -1.09 2.11 -2.88
H24 -0.47 0.45 -2.77
H25 -2.11 0.76 -3.37

Bonds of each atom but hydrogen, with their lengths:
C1: O2 1.41, H12 1.09, H13 1.10, H14 1.09
O2: C1 1.41, C3 1.42
C3: O2 1.42, C4 1.51, H15 1.10, H16 1.10
C4: C3 1.51, C5 1.54, H17 1.09, H18 1.09
C5: C4 1.54, C6 1.51, H19 1.08, H20 1.09
C6: C5 1.51, Br7 2.00, N8 1.40, H21 1.08
Br7: C6 2.00
N8: C6 1.40, C9 1.37, H22 1.01
C9: N8 1.37, C10 1.51, O11 1.22
C10: C9 1.51, H23 1.08, H24 1.09, H25 1.09
O11: C9 1.22

Double bond: C9=O11

Angles: C1–O2–C3 111°, O2–C3–C4 110°, C3–C4–C5 113°, C4–C5–C6 112°, C5–C6–Br7 107°, C5–C6–N8 113°, Br7–C6–N8 111°, C6–N8–C9 122°, N8–C9–C10 115°, N8–C9–O11 122°, C10–C9–O11 122°